Calculated positions (Å) and forces (kcal/mol/Å, ±0.2), distorted molecules. Atoms in the order of the SMILES, hydrogens last

# Cc1ccc(CN(C)C(=O)CC(=O)O)cc1

Energy above the relaxed shape: 11.9 kcal/mol

atom	x (Å)	y (Å)	z (Å)	Fx (kcal/mol/Å)	Fy (kcal/mol/Å)	Fz (kcal/mol/Å)
C1	-3.693	-0.788	-3.092	-9.7	-9.5	-3.3
C2	-2.753	-0.223	-2.073	17.7	4.6	-5.9
C3	-1.375	-0.215	-2.331	17.5	8.6	23.7
C4	-0.474	0.326	-1.357	-16.2	-28.1	-62.6
C5	-0.942	0.864	-0.212	-36.7	34.8	60.3
C6	0.026	1.465	0.813	8.8	-7.9	-31.7
N7	0.875	0.432	1.367	19.6	-8.0	3.3
C8	0.241	-0.470	2.313	13.1	14.4	13.4
C9	2.161	0.330	0.951	-28.8	-36.7	22.3
O10	2.601	1.025	0.053	17.5	18.9	-19.3
C11	2.987	-0.780	1.606	21.6	37.0	17.8
C12	4.501	-0.704	1.372	43.2	-29.4	11.0
O13	5.247	-1.433	2.025	-32.1	27.4	-18.9
O14	4.982	0.083	0.409	-52.8	15.1	-6.7
C15	-2.347	0.921	0.079	38.3	-48.5	-85.9
C16	-3.218	0.330	-0.881	17.0	21.2	25.9
H17	-4.712	-0.875	-2.667	11.7	-0.2	-7.2
H18	-3.750	-0.153	-4.000	2.2	-10.4	11.5
H19	-3.332	-1.802	-3.360	-9.3	13.5	-2.6
H20	-0.939	-0.624	-3.254	-10.5	4.2	10.0
H21	0.572	0.327	-1.613	5.9	1.1	5.2
H22	0.693	2.181	0.307	-8.4	-3.6	8.3
H23	-0.488	1.927	1.632	-9.6	9.2	7.2
H24	0.790	-1.383	2.473	4.3	-3.8	-4.7
H25	0.146	0.021	3.286	-2.5	-0.4	-1.3
H26	-0.730	-0.711	1.947	-17.0	-5.0	-6.3
H27	2.886	-0.743	2.704	-2.5	-3.5	-11.7
H28	2.712	-1.748	1.267	-11.9	-18.2	-7.0
H29	4.132	0.569	0.027	37.3	-14.7	14.0
H30	-2.666	1.354	0.956	-19.7	19.4	39.8
H31	-4.276	0.358	-0.704	-8.2	-1.5	1.7

# C=C[C@H](OC(=O)CCC(C)=O)N(C)C

Energy above the relaxed shape: 14.9 kcal/mol

atom	x (Å)	y (Å)	z (Å)	Fx (kcal/mol/Å)	Fy (kcal/mol/Å)	Fz (kcal/mol/Å)
C1	2.115	-1.447	0.061	30.9	38.6	3.1
C2	2.511	-0.148	0.023	-76.0	-42.5	-6.1
C3	1.527	0.995	-0.212	33.5	-6.7	3.1
O4	0.218	0.459	-0.611	45.2	15.5	-31.8
C5	-0.642	0.310	0.319	-26.7	4.3	113.3
O6	-0.423	0.536	1.548	-17.3	-14.0	-77.4
C7	-1.959	-0.187	-0.220	-17.8	9.5	11.5
C8	-2.788	-0.893	0.851	19.8	8.6	31.5
C9	-2.077	-2.151	1.373	-67.7	43.3	58.1
C10	-2.573	-2.698	2.710	-8.7	2.7	-49.4
O11	-1.178	-2.641	0.821	73.1	-38.1	-52.6
N12	2.053	1.867	-1.212	-24.5	15.6	16.3
C13	2.190	1.284	-2.511	14.3	-0.4	-21.8
C14	1.297	3.113	-1.279	-20.3	-5.7	4.6
H15	1.109	-1.737	-0.083	-18.7	-5.7	-2.5
H16	2.838	-2.217	0.269	2.0	-2.8	-0.3
H17	3.498	0.113	0.179	42.1	15.1	6.7
H18	1.409	1.570	0.718	-5.3	-6.5	-7.9
H19	-1.736	-0.845	-1.044	-1.0	-5.6	-6.2
H20	-2.533	0.672	-0.616	9.0	-7.3	3.1
H21	-3.743	-1.211	0.500	-17.9	-3.8	-12.4
H22	-3.003	-0.244	1.749	8.8	-10.4	-23.1
H23	-2.158	-3.657	2.865	5.6	-22.1	5.0
H24	-3.638	-2.685	2.704	-21.6	-8.2	0.8
H25	-2.303	-2.045	3.466	18.9	31.1	35.4
H26	2.742	2.020	-3.132	-7.6	-12.3	4.0
H27	2.814	0.386	-2.405	-8.2	3.2	-7.8
H28	1.223	1.055	-3.016	11.6	-0.1	7.7
H29	1.820	3.814	-1.907	3.9	6.5	-4.7
H30	0.258	2.985	-1.676	14.9	-1.6	0.5
H31	1.172	3.535	-0.281	5.6	0.1	-0.7

# CC(=O)Nc1cc(-c2ccccc2)on1

Energy above the relaxed shape: 71.0 kcal/mol

atom	x (Å)	y (Å)	z (Å)	Fx (kcal/mol/Å)	Fy (kcal/mol/Å)	Fz (kcal/mol/Å)
C1	-0.215	-5.075	-0.733	-80.6	-65.5	-61.0
C2	-0.191	-3.648	-0.889	-15.5	-61.7	282.5
O3	0.053	-2.986	-1.739	39.6	127.0	-204.9
N4	-0.278	-3.058	0.512	19.2	55.4	-140.1
C5	-0.229	-1.684	0.723	2.9	-39.9	-46.3
C6	-0.042	-0.612	-0.202	0.3	-21.9	-53.6
C7	-0.091	0.479	0.570	9.8	35.0	15.0
C8	0.107	1.944	0.421	0.1	-91.4	-167.4
C9	0.303	2.425	-0.906	21.2	-44.6	-30.1
C10	0.514	3.797	-1.187	-20.5	-112.4	-54.1
C11	0.344	4.640	-0.230	-2.6	40.6	176.2
C12	0.145	4.172	1.212	7.7	29.8	-119.0
C13	-0.019	2.825	1.348	-14.2	72.1	201.4
O14	-0.280	0.115	1.820	-3.5	-7.0	45.3
N15	-0.354	-1.287	1.915	-8.6	37.3	56.8
H16	-0.598	-5.549	0.185	-1.5	17.8	-9.2
H17	0.679	-5.558	-0.971	39.6	-7.4	-9.1
H18	-0.908	-5.358	-1.655	24.9	-2.2	44.7
H19	-0.471	-3.644	1.210	-21.8	-53.3	79.1
H20	0.051	-0.703	-1.292	0.9	3.7	21.3
H21	0.420	1.649	-1.778	-7.8	36.7	42.2
H22	0.608	4.083	-2.194	10.3	9.3	-24.4
H23	0.565	5.647	-0.354	-1.0	41.1	-6.4
H24	0.113	4.903	1.988	-2.8	1.0	9.4
H25	-0.176	2.528	2.461	3.7	0.5	-48.3

# CS(=O)(=O)OCC#N

Energy above the relaxed shape: 97.5 kcal/mol

atom	x (Å)	y (Å)	z (Å)	Fx (kcal/mol/Å)	Fy (kcal/mol/Å)	Fz (kcal/mol/Å)
C1	0.269	-1.705	1.313	-29.2	120.6	179.6
S2	0.904	-0.141	0.653	-367.9	108.3	318.7
O3	1.836	-0.568	-0.087	359.5	-91.9	-242.3
O4	0.779	0.931	1.691	41.2	-58.7	-69.2
O5	-0.332	0.116	-0.292	-22.6	-10.6	-22.8
C6	-0.215	1.231	-1.161	-76.1	68.3	131.1
C7	-1.401	1.359	-1.945	-189.2	-1.6	-155.5
N8	-2.422	1.403	-2.719	174.7	-4.9	134.9
H9	1.024	-2.201	2.070	-40.0	35.5	-24.2
H10	0.154	-2.341	0.632	-12.8	-111.8	-143.8
H11	-0.878	-1.494	1.675	72.2	-12.9	-2.0
H12	-0.270	2.170	-0.360	11.5	-40.8	-51.9
H13	0.644	1.248	-1.660	78.7	0.6	-52.8

# FC(F)(F)C[C@H](Cl)CCl

Energy above the relaxed shape: 5.4 kcal/mol

atom	x (Å)	y (Å)	z (Å)	Fx (kcal/mol/Å)	Fy (kcal/mol/Å)	Fz (kcal/mol/Å)
F1	1.337	-1.395	-1.538	11.1	0.8	8.0
C2	0.020	-1.244	-1.446	-3.6	17.0	-34.1
F3	-0.409	-1.054	-2.713	-3.8	-7.4	-3.4
F4	-0.487	-2.366	-1.009	-8.3	-21.2	7.1
C5	-0.404	-0.059	-0.666	51.3	15.9	43.0
C6	0.250	-0.044	0.764	-38.1	27.5	-22.1
Cl7	-0.538	-1.198	1.818	-5.1	-13.8	10.6
C8	0.087	1.306	1.442	-33.9	21.4	-14.1
Cl9	1.016	2.590	0.553	-5.9	-11.7	10.0
H10	-0.060	0.846	-1.169	-0.3	-4.5	-3.3
H11	-1.449	-0.036	-0.577	-32.6	-1.3	1.5
H12	1.272	-0.267	0.698	31.9	-11.9	-1.8
H13	-0.996	1.633	1.433	26.9	-9.0	-3.4
H14	0.383	1.300	2.479	10.4	-1.7	2.0

# C=C[C@H](O)N/C=C/OC

Energy above the relaxed shape: 6.5 kcal/mol

atom	x (Å)	y (Å)	z (Å)	Fx (kcal/mol/Å)	Fy (kcal/mol/Å)	Fz (kcal/mol/Å)
C1	-3.408	1.510	0.618	0.6	-50.0	10.3
C2	-2.676	0.371	0.823	-14.2	72.1	-24.6
C3	-1.189	0.391	0.720	-2.6	-28.8	58.9
O4	-0.738	1.684	0.546	-1.1	23.9	-18.0
N5	-0.765	-0.608	-0.220	30.2	9.6	-5.8
C6	0.686	-0.714	-0.263	-30.8	-13.1	4.4
C7	1.413	-0.443	-1.350	-30.1	16.4	2.0
O8	2.704	-0.643	-1.516	47.1	-14.5	4.6
C9	3.392	-1.232	-0.400	-7.5	15.0	-3.0
H10	-4.499	1.442	0.611	8.9	2.5	1.9
H11	-2.953	2.464	0.473	5.9	6.6	-2.2
H12	-3.145	-0.564	0.946	-8.5	-21.7	4.6
H13	-0.797	0.064	1.718	-3.4	-3.7	-12.2
H14	0.207	1.664	0.407	6.5	-2.5	-0.6
H15	-1.130	-0.323	-1.112	-1.6	-2.5	-13.7
H16	1.069	-1.205	0.624	4.2	3.6	-3.1
H17	0.986	0.051	-2.221	-2.3	-5.0	3.8
H18	4.431	-1.337	-0.676	1.6	1.4	-4.7
H19	2.977	-2.217	-0.185	-1.9	1.8	3.7
H20	3.318	-0.549	0.467	-1.1	-11.1	-6.2